**Conformers of OC[C@@H]1CCc2cccc(F)c2C1 (computed, isolated molecules, atoms numbered as in the SMILES, hydrogens last, machine-learned potential, ±0.4 kJ/mol)**

conformer	shape	energy above the lowest (kJ/mol)
1	H14-O1-C2-C3 -179°; O1-C2-C3-C4 -63°	0.00
2	H14-O1-C2-C3 -68°; O1-C2-C3-C4 -62°	0.61
3	H14-O1-C2-C3 -178°; O1-C2-C3-C4 -178°	1.16
4	H14-O1-C2-C3 74°; O1-C2-C3-C4 57°	2.89
5	H14-O1-C2-C3 -172°; O1-C2-C3-C4 -170°	4.08